## Geometry and vibrations of O=[N+]([O-])c1ccc(/C=C/C=C\Cl)cc1, C10H8ClNO2 (calculated, gas phase, Å, at the energy minimum)

Frequencies (harmonic, cm-1): 16, 54, 55, 64, 134, 151, 163, 251, 272, 312, 380, 414, 434, 471, 522, 531, 615, 643, 685, 694, 733, 768, 785, 841, 844, 855, 880, 894, 938, 983, 995, 1003, 1032, 1119, 1128, 1134, 1202, 1216, 1244, 1297, 1324, 1346, 1349, 1381, 1385, 1444, 1534, 1581, 1625, 1646, 1651, 1681, 3147, 3168, 3188, 3189, 3205, 3233, 3236, 3236
Zero-point energy: 420.5 kJ/mol
Entropy at 298.15 K (vibrations below 60 cm^-1 counted as 60): 476.6 J/(mol K)
Rotational constants (GHz): 1.957, 0.192, 0.175

22
O=[N+]([O-])c1ccc(/C=C/C=C\Cl)cc1 C10H8ClNO2
O -1.4595 3.7060 -3.2286
N -0.4381 3.4584 -2.6043
O 0.5762 4.1403 -2.6280
C -0.4295 2.2566 -1.7649
C -1.5655 1.4668 -1.7139
C -1.5450 0.3344 -0.9133
C -0.4102 -0.0125 -0.1710
C -0.4549 -1.2183 0.6530
C 0.5426 -1.6954 1.4204
C 0.4038 -2.9013 2.2021
C 1.3457 -3.4376 2.9880
Cl 2.9139 -2.7547 3.1968
C 0.7195 0.8143 -0.2512
C 0.7169 1.9478 -1.0447
H -2.4353 1.7424 -2.2886
H -2.4232 -0.2946 -0.8600
H -1.3915 -1.7655 0.6284
H 1.4937 -1.1825 1.4755
H -0.5419 -3.4277 2.1561
H 1.1932 -4.3425 3.5527
H 1.6103 0.5735 0.3101
H 1.5787 2.5921 -1.1146